Geometry, calculated (isolated molecules, Å, at the energy minimum)

**CC(C)(C)CC(=N)[N+](=O)[O-], C6H12N2O2**

22
CC(C)(C)CC(=N)[N+](=O)[O-] C6H12N2O2
H -2.26 -0.07 1.88
H -2.17 0.44 -1.13
H -2.35 -1.15 -0.40
H 0.57 -1.77 0.15
O 2.85 0.16 0.60
C -1.62 -0.42 -0.75
H 0.71 -0.99 1.73
N 1.10 0.50 -2.36
H -0.72 -1.96 1.33
H -1.07 -0.86 -1.58
C 0.32 1.04 -0.10
H -0.88 0.92 2.34
H -2.03 1.52 1.14
C 0.02 -1.25 0.94
N 2.60 -0.02 -0.58
H 0.88 1.43 0.75
C 1.27 0.53 -1.12
O 3.33 -0.59 -1.38
C -1.51 0.63 1.51
C -0.70 -0.02 0.39
H 1.90 0.07 -2.82
H -0.23 1.86 -0.56

Rotational constants (GHz): 2.261, 0.918, 0.793

**CC(C)(C)CC(=N)c1ccc(C(F)(F)F)cc1, C13H16F3N**

33
CC(C)(C)CC(=N)c1ccc(C(F)(F)F)cc1 C13H16F3N
H -1.78 -0.37 -2.55
C 0.79 1.35 0.71
C -0.78 1.06 2.98
H -0.14 -1.32 -4.16
H -1.41 0.94 3.86
N 0.90 -2.25 1.11
F -2.11 3.38 3.79
C 0.09 -1.29 -2.01
H -1.32 -2.83 -2.55
C 0.37 2.48 1.41
H 1.75 -0.15 -1.26
H 2.01 -1.88 -1.22
H 1.10 -0.20 -3.59
C -0.35 -0.06 2.29
C 0.89 -1.16 0.43
H -0.58 0.77 -1.93
C -0.87 3.53 3.32
C 1.27 -1.09 -1.03
C -0.42 2.33 2.54
F -0.07 3.75 4.37
F -0.85 4.64 2.58
H 0.65 3.46 1.07
C 0.65 -1.18 -3.42
C 0.44 0.07 1.14
H 1.21 -3.02 0.52
H -0.94 -2.81 -0.83
H 1.41 1.49 -0.16
C -0.99 -0.23 -1.81
H -0.61 -1.05 2.62
C -0.52 -2.68 -1.83
H 0.22 -3.46 -1.99
H -1.44 -0.30 -0.82
H 1.42 -1.93 -3.61

Rotational constants (GHz): 1.107, 0.201, 0.189

**CC(C)C(=N)CCC(=O)O, C7H13NO2**

23
CC(C)C(=N)CCC(=O)O C7H13NO2
H 0.61 -0.67 -1.56
C 0.62 -1.04 1.06
H -1.24 0.11 -3.09
C -0.53 1.74 -1.97
C 1.89 -0.19 0.97
N -1.41 0.35 0.71
C 0.24 -1.27 2.52
O 0.60 1.95 -1.58
H -1.35 0.42 1.73
H 0.10 -0.33 3.04
H 2.16 0.01 -0.07
H -0.84 -1.63 -1.42
H 1.73 0.77 1.46
C -0.43 -0.63 -1.23
O -1.32 2.72 -2.44
H -0.68 -1.85 2.61
C -1.19 0.40 -2.04
H 1.03 -1.81 3.03
H 0.82 -2.01 0.60
H 2.72 -0.70 1.46
C -0.48 -0.38 0.25
H -0.81 3.54 -2.37
H -2.21 0.50 -1.68

Rotational constants (GHz): 2.578, 0.735, 0.683

**CC(C)C(=N)CCF, C6H12FN**

20
CC(C)C(=N)CCF C6H12FN
C -0.14 0.98 -2.48
H -1.37 -1.59 0.60
H 0.03 0.05 -3.02
C -0.38 -1.77 1.02
H -0.35 0.17 2.99
H -1.27 0.77 1.61
F -1.25 1.61 -3.06
H -1.35 0.15 -0.93
H -0.64 1.69 -0.53
H 0.72 1.63 -2.62
N 1.80 -0.09 -0.93
C 0.43 -0.47 1.09
H 0.29 1.49 2.01
H 0.12 -2.52 0.42
H 1.41 -0.70 1.52
C 0.69 0.05 -0.31
C -0.44 0.74 -1.02
H 2.48 -0.57 -0.34
C -0.27 0.56 1.97
H -0.52 -2.17 2.03

Rotational constants (GHz): 3.271, 1.039, 0.950